Calculated positions (Å), relaxed molecules. Atoms in the order of the SMILES, hydrogens last

## FC(F)(F)[C@H]1CC[C@H](c2ccncc2)C1

F1: at (1.973, 3.058, -1.857)
C2: at (2.232, 2.450, -0.691)
F3: at (3.516, 2.694, -0.396)
F4: at (1.491, 3.068, 0.243)
C5: at (1.946, 0.974, -0.758)
C6: at (2.331, 0.260, 0.557)
C7: at (1.154, -0.667, 0.855)
C8: at (-0.055, 0.135, 0.364)
C9: at (-1.336, -0.644, 0.283)
C10: at (-1.488, -1.730, -0.578)
C11: at (-2.692, -2.420, -0.600)
N12: at (-3.743, -2.114, 0.167)
C13: at (-3.592, -1.077, 0.993)
C14: at (-2.427, -0.323, 1.084)
C15: at (0.444, 0.690, -0.977)
H16: at (2.537, 0.604, -1.594)
H17: at (2.432, 0.992, 1.359)
H18: at (3.279, -0.265, 0.474)
H19: at (1.081, -0.940, 1.906)
H20: at (1.234, -1.589, 0.274)
H21: at (-0.206, 0.974, 1.049)
H22: at (-0.685, -2.045, -1.230)
H23: at (-2.822, -3.263, -1.267)
H24: at (-4.446, -0.834, 1.612)
H25: at (-2.375, 0.509, 1.775)
H26: at (-0.110, 1.571, -1.299)
H27: at (0.330, -0.066, -1.752)

Aromatic bonds: C9:C10, C9:C14, C10:C11, C11:N12, N12:C13, C13:C14

Angles: F1–C2–F3 107°, F1–C2–F4 107°, F1–C2–C5 112°, F3–C2–F4 107°, F3–C2–C5 112°, F4–C2–C5 112°, C2–C5–C6 112°, C2–C5–C15 112°, C6–C5–C15 106°, C5–C6–C7 105°, C6–C7–C8 103°, C7–C8–C9 115°, C7–C8–C15 102°, C9–C8–C15 115°, C8–C9–C10 122°, C8–C9–C14 121°, C10–C9–C14 117°, C9–C10–C11 119°, C10–C11–N12 124°, C11–N12–C13 116°, N12–C13–C14 124°, C9–C14–C13 120°, C5–C15–C8 105°

C8 [C@H]: H21, C9, C15 anticlockwise seen from C7

## CC(=O)[C@H]1N[C@H]1[S@](C)=O

C1: at (-2.814, 0.122, 0.126)
C2: at (-1.581, 0.601, -0.578)
O3: at (-1.306, 1.774, -0.724)
C4: at (-0.642, -0.457, -1.083)
N5: at (0.581, -0.015, -1.746)
C6: at (0.680, -0.604, -0.416)
S7: at (1.026, 0.405, 1.024)
C8: at (2.803, 0.158, 0.952)
O9: at (0.529, -0.368, 2.187)
H10: at (-3.363, -0.577, -0.504)
H11: at (-2.513, -0.412, 1.028)
H12: at (-3.443, 0.966, 0.387)
H13: at (-1.097, -1.356, -1.476)
H14: at (0.590, 1.003, -1.668)
H15: at (1.127, -1.590, -0.356)
H16: at (3.009, -0.907, 1.038)
H17: at (3.232, 0.694, 1.795)
H18: at (3.182, 0.561, 0.014)

Double bonds: C2=O3, S7=O9

Angles: C1–C2–O3 124°, C1–C2–C4 117°, O3–C2–C4 120°, C2–C4–N5 118°, C2–C4–C6 118°, N5–C4–C6 59°, C4–N5–C6 61°, C4–C6–N5 59°, C4–C6–S7 118°, N5–C6–S7 121°, C6–S7–C8 95°, C6–S7–O9 106°, C8–S7–O9 107°

## C#CC/C=C/[C@H](O)C=C

C1: at (-3.548, -0.290, -1.061)
C2: at (-3.001, 0.152, -0.082)
C3: at (-2.334, 0.685, 1.102)
C4: at (-0.853, 0.424, 1.163)
C5: at (-0.155, -0.232, 0.242)
C6: at (1.325, -0.459, 0.315)
O7: at (1.804, 0.039, 1.559)
C8: at (2.024, 0.221, -0.827)
C9: at (2.763, -0.426, -1.726)
H10: at (-4.037, -0.673, -1.922)
H11: at (-2.508, 1.763, 1.151)
H12: at (-2.808, 0.266, 1.993)
H13: at (-0.344, 0.811, 2.035)
H14: at (-0.646, -0.628, -0.639)
H15: at (1.518, -1.536, 0.245)
H16: at (2.761, -0.015, 1.539)
H17: at (1.898, 1.297, -0.876)
H18: at (2.886, -1.499, -1.677)
H19: at (3.254, 0.095, -2.535)

Double bonds: C4=C5, C8=C9
Triple bond: C1#C2

Angles: C1–C2–C3 180°, C2–C3–C4 115°, C3–C4–C5 125°, C4–C5–C6 124°, C5–C6–O7 109°, C5–C6–C8 111°, O7–C6–C8 110°, C6–C8–C9 123°

C6 [C@H]: H15, O7, C8 anticlockwise seen from C5
C4=C5 E: C3 and C6 on opposite sides

## C=C(C)/C=C/C(=O)OCC#N

C1: at (-1.755, -3.078, 0.721)
C2: at (-0.890, -2.076, 0.943)
C3: at (-0.072, -1.989, 2.196)
C4: at (-0.746, -1.036, -0.065)
C5: at (0.074, 0.021, 0.032)
C6: at (0.116, 1.013, -1.051)
O7: at (-0.510, 0.989, -2.081)
O8: at (0.978, 2.017, -0.748)
C9: at (1.046, 3.018, -1.759)
C10: at (2.009, 4.025, -1.315)
N11: at (2.764, 4.837, -0.993)
H12: at (-2.334, -3.121, -0.191)
H13: at (-1.898, -3.868, 1.445)
H14: at (-0.278, -1.061, 2.730)
H15: at (0.994, -2.002, 1.966)
H16: at (-0.291, -2.824, 2.857)
H17: at (-1.353, -1.122, -0.960)
H18: at (0.713, 0.195, 0.885)
H19: at (1.366, 2.587, -2.706)
H20: at (0.070, 3.476, -1.907)

Double bonds: C1=C2, C4=C5, C6=O7
Triple bond: C10#N11

Angles: C1–C2–C3 122°, C1–C2–C4 119°, C3–C2–C4 119°, C2–C4–C5 125°, C4–C5–C6 120°, C5–C6–O7 127°, C5–C6–O8 111°, O7–C6–O8 122°, C6–O8–C9 113°, O8–C9–C10 107°, C9–C10–N11 178°

C4=C5 E: C2 and C6 on opposite sides

## C=COCC(=C)CO

C1: at (2.159, 2.055, -0.464)
C2: at (0.884, 2.134, -0.085)
O3: at (0.031, 1.108, 0.161)
C4: at (0.568, -0.204, -0.015)
C5: at (-0.515, -1.201, 0.251)
C6: at (-0.314, -2.226, 1.078)
C7: at (-1.813, -1.006, -0.484)
O8: at (-2.599, 0.039, 0.068)
H9: at (2.702, 2.974, -0.615)
H10: at (2.679, 1.125, -0.622)
H11: at (0.388, 3.081, 0.071)
H12: at (1.413, -0.349, 0.660)
H13: at (0.924, -0.294, -1.047)
H14: at (-1.078, -2.976, 1.231)
H15: at (0.616, -2.343, 1.618)
H16: at (-2.414, -1.910, -0.417)
H17: at (-1.609, -0.811, -1.543)
H18: at (-2.022, 0.802, 0.155)

Double bonds: C1=C2, C5=C6

Angles: C1–C2–O3 127°, C2–O3–C4 116°, O3–C4–C5 109°, C4–C5–C6 121°, C4–C5–C7 117°, C6–C5–C7 122°, C5–C7–O8 113°

## C=C(C)/C=C/C=C\c1ccc(OC)cc1

C1: at (0.450, 4.819, -1.988)
C2: at (0.407, 3.539, -1.585)
C3: at (0.155, 2.420, -2.554)
C4: at (0.609, 3.214, -0.180)
C5: at (0.599, 1.967, 0.334)
C6: at (0.842, 1.699, 1.735)
C7: at (0.776, 0.500, 2.350)
C8: at (0.356, -0.777, 1.761)
C9: at (-0.702, -0.887, 0.862)
C10: at (-1.074, -2.113, 0.314)
C11: at (-0.382, -3.265, 0.675)
O12: at (-0.654, -4.508, 0.197)
C13: at (-1.688, -4.612, -0.760)
C14: at (0.661, -3.182, 1.600)
C15: at (1.015, -1.959, 2.136)
H16: at (0.632, 5.618, -1.284)
H17: at (0.304, 5.087, -3.025)
H18: at (0.013, 2.808, -3.560)
H19: at (0.991, 1.721, -2.568)
H20: at (-0.734, 1.855, -2.274)
H21: at (0.776, 4.053, 0.488)
H22: at (0.438, 1.121, -0.321)
H23: at (1.147, 2.552, 2.334)
H24: at (1.086, 0.457, 3.387)
H25: at (-1.271, -0.005, 0.599)
H26: at (-1.903, -2.153, -0.375)
H27: at (-1.467, -4.012, -1.644)
H28: at (-2.648, -4.303, -0.342)
H29: at (-1.734, -5.660, -1.038)
H30: at (1.177, -4.088, 1.880)
H31: at (1.826, -1.908, 2.851)

Double bonds: C1=C2, C4=C5, C6=C7
Aromatic bonds: C8:C9, C8:C15, C9:C10, C10:C11, C11:C14, C14:C15

Angles: C1–C2–C3 121°, C1–C2–C4 120°, C3–C2–C4 119°, C2–C4–C5 125°, C4–C5–C6 123°, C5–C6–C7 127°, C6–C7–C8 127°, C7–C8–C9 123°, C7–C8–C15 119°, C9–C8–C15 118°, C8–C9–C10 122°, C9–C10–C11 120°, C10–C11–O12 124°, C10–C11–C14 120°, O12–C11–C14 116°, C11–O12–C13 117°, C11–C14–C15 120°, C8–C15–C14 121°

C4=C5 E: C2 and C6 on opposite sides
C6=C7 Z: C5 and C8 on the same side